Computed heats of reaction (isolated molecules, 298.15 K, ±3 kJ/mol):

reaction: type, heat of reaction (kJ/mol)
- Brc1cn[nH]c1 + O[N+](=O)[O-] ⇌ O=[N+]([O-])c1[nH]ncc1Br + O: nitration of the aromatic ring with nitric acid, -98
- Brc1cn[nH]c1 + Cl ⇌ Clc1cn[nH]c1 + Br: exchange of bromine for chlorine, 7
- Brc1cnn(C=Nc2c[nH]nn2)c1 + Cl ⇌ Clc1cnn(C=Nc2c[nH]nn2)c1 + Br: exchange of bromine for chlorine, 6
- Brc1cnn(C=Nc2c[nH]nn2)c1 + O[N+](=O)[O-] ⇌ O=[N+]([O-])c1c(Br)cnn1C=Nc1c[nH]nn1 + O: nitration of the aromatic ring with nitric acid, -65
- Brc1cnoc1 + O[N+](=O)[O-] ⇌ O=[N+]([O-])c1nocc1Br + O: nitration of the aromatic ring with nitric acid, -74
- Brc1cnoc1 + Cl ⇌ Clc1cnoc1 + Br: exchange of bromine for chlorine, 7
- Brc1conn1 + O[N+](=O)[O-] ⇌ O=[N+]([O-])c1onnc1Br + O: nitration of the aromatic ring with nitric acid, -63
- Brc1conn1 + Cl ⇌ Clc1conn1 + Br: exchange of bromine for chlorine, 5